Enthalpies of isomers, computed (gas phase, 298.15 K, from a machine-learned potential, ±1.4 kJ/mol)

C11H17F3N2O4S

isomer: enthalpy above the lowest of these (kJ/mol)
CCO[C@H]1NC[C@]2(C(=O)O)NCSC[C@H]2[C@H]1OC(F)(F)F: 19
CCO[C@H]1NC[C@]2(C(=O)O)NCSC[C@@H]2[C@@H]1OC(F)(F)F: 8
CCO[C@H]1NC[C@@]2(C(=O)O)NCSC[C@H]2[C@H]1OC(F)(F)F: 3
CCO[C@H]1NC[C@]2(C(=O)O)NCSC[C@H]2[C@@H]1OC(F)(F)F: 0

C6H16Si2

C=CC[SiH2][Si](C)(C)C: 51
C[Si](C)(C)/C=C/C[SiH3]: 35
C=C[SiH2]C[Si](C)(C)C: 0